# Computed effects of one substituent (isolated molecules)

## Length of the C:C bond

substituent,molecule,length of the C:C bond (Å)
ethynyl,C#Cc1nc(Cl)co1,1.353
cyclopropyl,Clc1coc(C2CC2)n1,1.348
ethyl,CCc1nc(Cl)co1,1.349
benzyl,Clc1coc(Cc2ccccc2)n1,1.349
carboxy,O=C(O)c1nc(Cl)co1,1.355
methoxycarbonyl,COC(=O)c1nc(Cl)co1,1.355
fluoro,Fc1nc(Cl)co1,1.348
formyl,O=Cc1nc(Cl)co1,1.357
bromo,Clc1coc(Br)n1,1.350
aminomethyl,NCc1nc(Cl)co1,1.348
acetamido,CC(=O)Nc1nc(Cl)co1,1.345
acetyl,CC(=O)c1nc(Cl)co1,1.355

## Length of the C=O bond

substituent,molecule,length of the C=O bond (Å)
trifluoromethoxy,O=C(Br)COC(F)(F)F,1.176
dihydroxyboryl,O=C(Br)CB(O)O,1.189
carbamoyl,NC(=O)CC(=O)Br,1.186
H,CC(=O)Br,1.180
trifluoromethyl,O=C(Br)CC(F)(F)F,1.179
dimethylamino,CN(C)CC(=O)Br,1.178
difluoromethyl,O=C(Br)CC(F)F,1.182
hydroxy,O=C(Br)CO,1.185
carboxymethyl,O=C(O)CCC(=O)Br,1.182
fluoro,O=C(Br)CF,1.176
4-(trifluoromethyl)phenyl,O=C(Br)Cc1ccc(C(F)(F)F)cc1,1.181
methylsulfonyl,CS(=O)(=O)CC(=O)Br,1.187

substituent,molecule,length of the C=O bond (Å)
tert-butyl,CN(CN)C(=O)CC(C)(C)C,1.228
carboxy,CN(CN)C(=O)CC(=O)O,1.237
4-methylphenyl,Cc1ccc(CC(=O)N(C)CN)cc1,1.223
aminomethyl,CN(CN)C(=O)CCN,1.228
hydroxymethyl,CN(CN)C(=O)CCO,1.231
H,CC(=O)N(C)CN,1.224
cyano,CN(CN)C(=O)CC#N,1.218
methyl,CCC(=O)N(C)CN,1.225
phenyl,CN(CN)C(=O)Cc1ccccc1,1.223
methoxycarbonyl,COC(=O)CC(=O)N(C)CN,1.221
methylthio,CSCC(=O)N(C)CN,1.224
acetyl,CC(=O)CC(=O)N(C)CN,1.224